Computed geometry (isolated molecules, Å, at the energy minimum)

24
C7H12N4S
C -0.4300 -0.4320 -0.7429
H 1.0083 3.5839 -0.0560
C 1.3982 -3.5047 1.3585
H 1.9369 -3.3654 0.4269
N 0.0017 3.6553 0.0245
C -0.2158 1.2785 0.7430
H 0.7777 0.7872 2.5880
H 1.8995 -4.2458 1.9760
C -0.9420 -0.9652 -2.0624
H 0.3800 -3.8155 1.1500
N -0.6477 0.8421 -0.4569
S 1.4080 -1.9879 2.3212
H -1.7388 0.7684 -2.7276
H -1.8727 -1.4977 -1.8519
H -0.0271 2.9950 2.0020
C 0.4246 0.4389 1.6281
N -1.1865 0.0099 -3.1064
H -0.2381 -1.7161 -2.4162
H -0.3099 0.4281 -3.3904
C -0.4761 2.7325 1.0451
H -1.5542 2.8664 1.1441
H -0.3749 3.3688 -0.8706
N 0.1785 -1.3325 0.0479
C 0.6006 -0.8921 1.2262
SMILES: CSc1cc(CN)nc(CN)n1

45
C16H28S
H 1.4242 -0.0480 -2.4644
H 3.2832 0.9868 -0.3476
H 2.1994 -3.1251 0.2233
H -2.8159 1.5040 1.9098
H 2.7199 -2.0524 -2.2116
C -3.3281 -0.5855 2.0420
C 2.5739 -2.1779 0.6226
H 1.3578 1.7151 0.8232
H -4.1148 -1.2459 1.6684
C -3.5735 0.8232 1.5091
H 0.0679 2.0086 -1.8993
C -2.3620 1.5195 -0.6667
C 1.3848 -1.2272 0.7722
C -0.9552 1.0569 -0.2454
C 0.8240 -0.9197 -0.6151
C 3.0593 -1.1735 -1.6567
H -3.4241 -0.5711 3.1317
H -1.8640 -2.1422 2.2584
H -1.1587 -0.5584 2.0245
H -3.8514 -0.0455 -0.4450
C 0.0293 2.0942 -0.8076
H 1.8543 3.0426 -0.1879
H 3.0118 -2.3973 1.5978
C -1.9770 -1.2057 1.7117
H -2.4385 1.4160 -1.7542
H 4.4135 -2.3766 -0.4885
H -2.3904 2.5944 -0.4684
H 1.6960 -0.3149 1.2871
C 2.4067 1.1445 -0.9775
H 4.1426 -0.7839 0.1720
H -0.8739 1.1125 0.8444
H 0.7106 -1.9037 -1.0866
S -1.7482 -1.6490 -0.0382
C -0.6196 -0.3665 -0.7109
C 3.6426 -1.6236 -0.3157
C 1.8767 -0.2083 -1.4803
C 1.4330 2.0361 -0.2184
H 0.6222 -1.7077 1.3848
H 2.7695 1.6880 -1.8541
H -4.5250 1.1631 1.9208
C -3.6201 0.9290 -0.0223
H -0.8659 -0.3961 -1.7796
H -0.3942 3.0778 -0.5982
H -4.4410 1.5916 -0.3053
H 3.8381 -0.6982 -2.2584
SMILES: C1CCS[C@H]2[C@H](CC1)CCC[C@H]1CCCC[C@H]12

45
C16H28S
C 0.4182 0.7368 -1.4543
H -1.1967 2.8365 -0.8798
S 1.9511 1.1051 0.8174
H 0.5596 -3.8796 -0.0475
C -0.5246 -2.0588 -0.3819
H 0.8497 -2.0212 -2.0263
C 0.1649 -1.2651 1.9056
H -0.6206 -4.6260 1.9895
H -1.1449 -4.1138 -0.3881
H -0.3434 4.0717 -1.7581
C -0.9465 0.3409 -2.0429
C 1.2176 2.2293 2.0325
C 0.3120 3.8894 0.2518
H -0.1229 3.8200 2.3599
C -0.7099 -3.5897 1.6593
H -0.8425 2.5229 1.4568
H 1.4522 -1.5447 0.2121
H 1.2007 0.1770 -1.9778
C -0.2314 -2.1001 -1.8842
H -0.1936 4.8517 0.3527
H 0.8967 1.6597 2.9063
H -1.7383 -3.2769 1.8647
C -0.1990 3.2533 -1.0506
H -1.2584 1.0850 -2.7784
H -0.4827 -0.9645 -3.6872
C 0.2491 -2.6923 2.4240
H 0.6033 2.3370 -2.8166
H 2.0586 2.8532 2.3391
H -0.3884 0.8235 0.5168
H -1.7001 0.3707 -1.2514
H 1.2713 -3.0616 2.2983
C 0.7070 2.2187 -1.7351
C -0.9510 -1.0331 -2.7024
H 1.3774 4.1128 0.1495
C 0.4741 0.3559 0.0365
H -0.8421 -0.8738 2.0957
H 1.7454 2.4452 -1.4973
H 0.8656 -0.6308 2.4485
C 0.4454 -1.1489 0.4025
C -0.4417 -3.4886 0.1667
H -1.5503 -1.7012 -0.2219
H -1.9851 -1.3423 -2.8723
C 0.0722 3.1127 1.5497
H -0.5102 -3.0811 -2.2754
H 0.0322 -2.7151 3.4933
SMILES: C1CCS[C@H]2[C@H](CC1)CCC[C@H]1CCCC[C@@H]12